Reaction thermochemistry, computed (gas phase, 298.15 K, ±0.5 to 1.1 kcal/mol)

reaction	type	heat of reaction (kcal/mol)	ΔG (kcal/mol)
acetic acid (CC(=O)O) + NCC#CCCN = CC(=O)NCC#CCCN + water (O)	reverse of the hydrolysis of the C(=O)-N bond	-4.6	-3.5
C[Si](C)(C)C(P)Cl + hydrogen chloride (Cl) = C[Si](C)(C)CP + chlorine (ClCl)	reverse of the chlorination of a saturated carbon	27.3	26.3
CC(Cl)(N=[N+]=[N-])S(C)(=O)=O + hydrogen chloride (Cl) = CC(N=[N+]=[N-])S(C)(=O)=O + chlorine (ClCl)	reverse of the chlorination of a saturated carbon	25.9	25.0
CCC1CCNN1 = CCC1=NNCC1 + hydrogen ([H][H])	reverse of the hydrogenation of the C=N bond	10.9	2.5
C1=CNCOC1 + water (O) = OC1CNCOC1	reverse of the loss of water	-8.7	3.0
CC(C)(C)c1cc([N+](=O)[O-])nc(C=O)c1Cl + hydrogen chloride (Cl) = CC(C)(C)c1cc(C=O)nc([N+](=O)[O-])c1 + chlorine (ClCl)	reverse of the chlorination of the aromatic ring	19.2	18.4
C#CC(C#N)NC(=O)c1cccc([N+](=O)[O-])c1 + water (O) = C#CC(C#N)NC(=O)c1ccccc1 + nitric acid (O[N+](=O)[O-])	reverse of the nitration of the aromatic ring with nitric acid	29.1	27.6
isobutane (CC(C)C) + CC1C=CCCC1 = CC(C)(C)C1C=CCCC1 + methane (C)	reverse of the exchange of groups with methane	-2.7	-0.7
CCOc1ccc(C(F)(F)Cl)cc1C(N)=O = CCOc1ccc(C(F)(F)Cl)cc1C#N + water (O)	reverse of the addition of water to the C≡N bond	19.2	7.6
ethane (CC) + CC(=O)Oc1ccc(NC=O)cc1C(C)(C)C = CC(=O)Nc1ccc(OC(C)=O)c(C(C)(C)C)c1 + methane (C)	reverse of the exchange of groups with methane	-8.6	-8.3
acetic acid (CC(=O)O) + CNc1ccc(C(O)c2cnn[nH]2)cc1[Si](C)(C)C = CC(=O)N(C)c1ccc(C(O)c2cnn[nH]2)cc1[Si](C)(C)C + water (O)	reverse of the hydrolysis of the C(=O)-N bond	-1.2	1.4
CC(=O)Nc1cc(Br)cc([N+](=O)[O-])n1 + water (O) = CC(=O)Nc1cc(Br)ccn1 + nitric acid (O[N+](=O)[O-])	reverse of the nitration of the aromatic ring with nitric acid	27.5	26.1